Computed isomers (gas phase, 298.15 K):

C17H30N2S (±1.3 kJ/mol)

isomer                                          enthalpy above the lowest of these (kJ/mol)
C(=N\[C@@H]1CC[C@@H]2CCNC[C@@H]2SC1)/C1CCCCCC1  0
C(=N/[C@@H]1CC[C@H]2CCNC[C@@H]2SC1)/C1CCCCCC1   13
C(=N/[C@@H]1CC[C@@H]2CCNC[C@@H]2SC1)/C1CCCCCC1  25
C(=N/[C@@H]1CC[C@H]2CCNC[C@H]2SC1)/C1CCCCCC1    27

C7H13NO3 (±0.9 kJ/mol)

isomer                        enthalpy above the lowest of these (kJ/mol)
CC(=O)N[C@@H](CO)C[C@H]1CO1   0
CC(=O)N[C@@H](CO)C[C@@H]1CO1  0

C3H3BrO3 (±1.4 kJ/mol)

isomer          enthalpy above the lowest of these (kJ/mol)
O=C(O)CC(=O)Br  0
O=C(O)C(=O)CBr  44
COC(=O)C(=O)Br  79

C9H16O2 (±2 kJ/mol)

isomer                       enthalpy above the lowest of these (kJ/mol)
C/C(O)=C/C(=O)CC(C)(C)C      0
COC(=O)/C=C/CC(C)(C)C        38
COC(=O)C/C=C/CC(C)C          54
C=CCCCCCOC(C)=O              58
CO[C@@H]1CC[C@H](CC(C)=O)C1  71
CC(C)C/C=C/C(=O)CCO          80
CC(C)(C)C(=C=O)CCCO          118
C1COC[C@@H]2CCC[C@@H]2OC1    121
O=CC[C@@H](CCO)CC1CC1        153
C=C(CCO)CO/C=C/CC            192
C=CO[C@@H](/C=C/COC)CC       233
C=C(CO/C=C/OC)C(C)C          244

C12H12O2 (±1 kJ/mol)

isomer                      enthalpy above the lowest of these (kJ/mol)
C=C/C=C(/C(=O)CC=C)c1ccco1  0
C=C/C=C(\C(=O)CC=C)c1ccco1  1

C6H10N2O2 (±1.9 kJ/mol)

isomer                   enthalpy above the lowest of these (kJ/mol)
CN1C[C@@H](C(N)=O)CC1=O  0
CC(=O)CC[C@@](N)(O)C#N   113
CC(=O)C/C=N/C(=O)CN      144
COC/N=C/C=C/C(N)=O       192
C#C[C@@](N)(O)CNC(C)=O   210
COCCOC(=N)CC#N           210
CC(=O)N/N=C/C=C/CO       223
COC(=O)CCCC=[N+]=[N-]    242